# Computed bond lengths and angles (isolated molecules, atoms numbered as in the SMILES, hydrogens last)

## C=C(C)CCCN

bond: length (Å)
- C1=C2: 1.335
- C2-C3: 1.500
- C2-C4: 1.504
- C4-C5: 1.532
- C5-C6: 1.520
- C6-N7: 1.464

angle: value (degrees)
- C1-C2-C3: 121.7
- C1-C2-C4: 121.5
- C3-C2-C4: 116.8
- C2-C4-C5: 113.7
- C4-C5-C6: 113.2
- C5-C6-N7: 110.7

## C=C(C)CCCOC

bond: length (Å)
- C1=C2: 1.335
- C2-C3: 1.501
- C2-C4: 1.504
- C4-C5: 1.532
- C5-C6: 1.512
- C6-O7: 1.412
- O7-C8: 1.407

angle: value (degrees)
- C1-C2-C3: 121.8
- C1-C2-C4: 121.5
- C3-C2-C4: 116.8
- C2-C4-C5: 113.4
- C4-C5-C6: 112.6
- C5-C6-O7: 108.6
- C6-O7-C8: 111.5

## C=C(C)CCN

bond: length (Å)
- C1=C2: 1.335
- C2-C3: 1.501
- C2-C4: 1.504
- C4-C5: 1.526
- C5-N6: 1.459

angle: value (degrees)
- C1-C2-C3: 121.8
- C1-C2-C4: 121.5
- C3-C2-C4: 116.6
- C2-C4-C5: 112.6
- C4-C5-N6: 109.7

## C=C(C)CCOc1ccccc1

bond: length (Å)
- C1=C2: 1.333
- C2-C3: 1.500
- C2-C4: 1.505
- C4-C5: 1.516
- C5-O6: 1.417
- O6-C7: 1.360
- C7:C8: 1.392
- C8:C9: 1.395
- C9:C10: 1.386
- C10:C11: 1.395
- C11:C12: 1.384
- C12:C7: 1.397

angle: value (degrees)
- C1-C2-C3: 122.1
- C1-C2-C4: 121.1
- C3-C2-C4: 116.8
- C2-C4-C5: 113.8
- C4-C5-O6: 107.8
- C5-O6-C7: 117.4
- O6-C7-C8: 124.4
- O6-C7-C12: 115.6
- C8-C7-C12: 120.0
- C7-C8-C9: 119.3
- C8-C9-C10: 121.0
- C9-C10-C11: 119.2
- C10-C11-C12: 120.5
- C11-C12-C7: 120.0

## C=C(C)CC[N+](=O)[O-]

bond: length (Å)
- C1=C2: 1.334
- C2-C3: 1.500
- C2-C4: 1.504
- C4-C5: 1.524
- C5-N6: 1.493
- N6=O7: 1.221
- N6-O8: 1.221

angle: value (degrees)
- C1-C2-C3: 122.5
- C1-C2-C4: 120.5
- C3-C2-C4: 117.0
- C2-C4-C5: 112.8
- C4-C5-N6: 109.3
- C5-N6-O7: 117.7
- C5-N6-O8: 116.9
- O7-N6-O8: 125.4